Enthalpies of homolysis, calculated (isolated molecules, 298.15 K, some bonds left out, from a machine-learned potential, ±0.5 kcal/mol):

**CSc1c[nH]c(S)n1**

| bond | radicals formed | enthalpy of homolysis (kcal/mol) |
| --- | --- | --- |
| C-S | methyl radical ([CH3]) + [S]c1c[nH]c(S)n1 | 64.6 |
| C-S | C[S] + Sc1n[c]c[nH]1 | 91.8 |
| C-S | CSc1c[nH][c]n1 + sulfanyl radical ([SH]) | 91.2 |
| C-H | [CH2]Sc1c[nH]c(S)n1 + hydrogen atom ([H]) | 95.0 |
| C-H | CSc1[c][nH]c(S)n1 + hydrogen atom ([H]) | 115.5 |
| N-H | CSC1=C[N]C(S)=N1 + hydrogen atom ([H]) | 79.3 |
| S-H | CSc1c[nH]c([S])n1 + hydrogen atom ([H]) | 73.1 |

**COc1csc(N)n1**

| bond | radicals formed | enthalpy of homolysis (kcal/mol) |
| --- | --- | --- |
| C-O | methyl radical ([CH3]) + Nc1nc([O])cs1 | 55.3 |
| C-O | methoxy radical (C[O]) + Nc1n[c]cs1 | 104.3 |
| C-N | COc1cs[c]n1 + amino radical ([NH2]) | 105.9 |
| C-H | [CH2]Oc1csc(N)n1 + hydrogen atom ([H]) | 97.8 |
| C-H | COc1[c]sc(N)n1 + hydrogen atom ([H]) | 113.4 |
| N-H | COc1csc([NH])n1 + hydrogen atom ([H]) | 81.7 |

**NCC(=O)NCC(N)=O**

| bond | radicals formed | enthalpy of homolysis (kcal/mol) |
| --- | --- | --- |
| C-N | amino radical ([NH2]) + [CH2]C(=O)NCC(N)=O | 84.5 |
| C-C | [CH2]N + NC(=O)CN[C]=O | 84.2 |
| C-N | NC[C]=O + [NH]CC(N)=O | 97.6 |
| C-N | [NH]C(=O)CN + [CH2]C(N)=O | 96.2 |
| C-C | [CH2]NC(=O)CN + N[C]=O | 82.4 |
| C-N | NCC(=O)NC[C]=O + amino radical ([NH2]) | 101.6 |
| N-H | [NH]CC(=O)NCC(N)=O + hydrogen atom ([H]) | 100.1 |
| C-H | N[CH]C(=O)NCC(N)=O + hydrogen atom ([H]) | 87.1 |
| N-H | NCC(=O)[N]CC(N)=O + hydrogen atom ([H]) | 110.7 |
| C-H | NCC(=O)N[CH]C(N)=O + hydrogen atom ([H]) | 85.9 |
| N-H | [NH]C(=O)CNC(=O)CN + hydrogen atom ([H]) | 114.5 |

**COCCCN=[N+]=[N-]**

| bond | radicals formed | enthalpy of homolysis (kcal/mol) |
| --- | --- | --- |
| C-O | methyl radical ([CH3]) + [N-]=[N+]=NCCC[O] | 84.6 |
| C-O | methoxy radical (C[O]) + [CH2]CCN=[N+]=[N-] | 87.5 |
| C-C | [CH2]OC + [CH2]CN=[N+]=[N-] | 88.9 |
| C-C | [CH2]COC + [CH2]N=[N+]=[N-] | 83.5 |
| C-N | [CH2]CCOC + [N]=[N+]=[N-] | 73.8 |
| C-H | [CH2]OCCCN=[N+]=[N-] + hydrogen atom ([H]) | 96.9 |
| C-H | CO[CH]CCN=[N+]=[N-] + hydrogen atom ([H]) | 95.0 |
| C-H | COC[CH]CN=[N+]=[N-] + hydrogen atom ([H]) | 102.6 |
| C-H | COCC[CH]N=[N+]=[N-] + hydrogen atom ([H]) | 92.1 |

**C#CCCOOC**

| bond | radicals formed | enthalpy of homolysis (kcal/mol) |
| --- | --- | --- |
| C-C | [C]#C + [CH2]COOC | 126.1 |
| C-O | C#CC[CH2] + CO[O] | 69.7 |
| O-O | C#CCC[O] + methoxy radical (C[O]) | 38.3 |
| C-O | C#CCCO[O] + methyl radical ([CH3]) | 67.3 |
| C-H | [C]#CCCOOC + hydrogen atom ([H]) | 133.3 |
| C-H | C#C[CH]COOC + hydrogen atom ([H]) | 90.6 |

**C=Cc1cc(F)[nH]n1**

| bond | radicals formed | enthalpy of homolysis (kcal/mol) |
| --- | --- | --- |
| C-C | vinyl radical ([CH]=C) + Fc1c[c]n[nH]1 | 122.0 |
| C-F | C=Cc1c[c][nH]n1 + fluorine atom ([F]) | 128.1 |
| C-H | [CH]=Cc1cc(F)[nH]n1 + hydrogen atom ([H]) | 111.5 |
| C-H | C=[C]c1cc(F)[nH]n1 + hydrogen atom ([H]) | 107.8 |
| C-H | C=Cc1[c]c(F)[nH]n1 + hydrogen atom ([H]) | 121.7 |
| N-H | C=CC1=N[N]C(F)=C1 + hydrogen atom ([H]) | 96.2 |

**O=C(C1CCC1)C1CC1**

| bond | radicals formed | enthalpy of homolysis (kcal/mol) |
| --- | --- | --- |
| C-C | O=[C]C1CC1 + [CH]1CCC1 | 85.5 |
| C-C | O=[C]C1CCC1 + [CH]1CC1 | 95.6 |
| C-H | O=C([C]1CCC1)C1CC1 + hydrogen atom ([H]) | 90.6 |
| C-H | O=C(C1[CH]CC1)C1CC1 + hydrogen atom ([H]) | 99.9 |
| C-H | O=C(C1C[CH]C1)C1CC1 + hydrogen atom ([H]) | 100.0 |
| C-H | O=C([C]1CC1)C1CCC1 + hydrogen atom ([H]) | 105.9 |
| C-H | O=C(C1[CH]C1)C1CCC1 + hydrogen atom ([H]) | 109.4 |